Distorted molecules: computed positions (Å) and forces (kJ/mol/Å, ±0.9); atoms in the order of the SMILES, hydrogens last

N[C@H]1C[C@@H]1O

Energy above the relaxed shape: 821.3 kJ/mol

atom	x (Å)	y (Å)	z (Å)	Fx (kJ/mol/Å)	Fy (kJ/mol/Å)	Fz (kJ/mol/Å)
N1	-0.306	-1.383	1.042	106.7	-185.1	-1914.5
C2	-0.389	-0.064	0.464	-2440.3	-1572.7	-43.5
C3	0.428	0.731	0.534	2077.2	1811.2	204.0
C4	0.140	0.275	-0.794	729.9	-976.8	105.0
O5	-0.279	0.915	-1.735	-1114.6	17.0	-232.7
H6	-0.707	-2.130	0.509	-30.6	6.9	87.7
H7	-0.287	-1.204	1.816	-10.2	206.7	1897.7
H8	-1.514	0.380	0.592	172.2	-97.6	-29.6
H9	0.469	1.796	0.446	-141.2	77.1	82.4
H10	1.368	0.560	0.972	129.1	-75.4	46.1
H11	0.733	-0.692	-1.307	-69.5	187.6	224.2
H12	0.201	1.452	-2.154	591.5	600.9	-426.9

CC(=O)SCc1ccc(N)cc1

Energy above the relaxed shape: 136.5 kJ/mol

atom	x (Å)	y (Å)	z (Å)	Fx (kJ/mol/Å)	Fy (kJ/mol/Å)	Fz (kJ/mol/Å)
C1	-1.762	3.000	-2.351	-355.7	-99.2	-150.8
C2	-1.658	2.283	-1.115	240.1	150.5	608.5
O3	-1.106	2.839	-0.086	-162.8	-170.1	-307.3
S4	-2.276	0.677	-1.010	-79.7	-79.2	-61.1
C5	-1.858	0.110	0.677	238.8	225.9	-100.2
C6	-0.475	-0.468	0.669	30.6	-256.6	26.5
C7	0.708	0.183	0.963	-101.9	378.5	-80.8
C8	1.974	-0.365	0.946	-52.7	150.3	51.0
C9	1.999	-1.707	0.792	397.9	-365.3	-83.8
N10	3.313	-2.387	0.753	-44.2	456.0	18.4
C11	0.915	-2.512	0.455	-116.2	147.0	58.8
C12	-0.326	-1.853	0.410	-114.0	-152.1	-14.4
H13	-2.566	2.420	-2.956	100.8	138.6	58.4
H14	-0.887	2.842	-2.876	191.9	20.1	-112.2
H15	-2.026	4.038	-2.161	16.4	-15.0	-25.4
H16	-2.590	-0.552	0.999	-125.4	-111.4	37.7
H17	-1.847	1.031	1.251	-23.2	7.3	27.4
H18	0.589	1.313	0.965	38.5	-130.3	47.9
H19	2.843	0.310	1.078	-51.9	-88.5	-3.9
H20	4.071	-1.784	1.176	-125.4	-152.8	-60.0
H21	3.352	-3.340	0.908	4.7	-169.6	59.4
H22	1.055	-3.580	0.332	-21.5	20.1	-12.2
H23	-1.246	-2.493	0.205	114.8	95.6	17.9